Effects of one substituent, calculated (gas phase, 298.15 K, machine-learned potential, ±3 kJ/mol):

**Bond dissociation enthalpy**

substituent	molecule	product	bond dissociation enthalpy (kJ/mol)
cyano	N#Cc1ccc2ccc(C(F)(F)F)cc2n1	N#Cc1c[c]c2ccc(C(F)(F)F)cc2n1 + [H]	475
chloro	FC(F)(F)c1ccc2ccc(Cl)nc2c1	FC(F)(F)c1ccc2[c]cc(Cl)nc2c1 + [H]	474
acetoxy	CC(=O)Oc1ccc2ccc(C(F)(F)F)cc2n1	CC(=O)Oc1c[c]c2ccc(C(F)(F)F)cc2n1 + [H]	474
acetamido	CC(=O)Nc1ccc2ccc(C(F)(F)F)cc2n1	CC(=O)Nc1c[c]c2ccc(C(F)(F)F)cc2n1 + [H]	473
amino	Nc1ccc2ccc(C(F)(F)F)cc2n1	Nc1c[c]c2ccc(C(F)(F)F)cc2n1 + [H]	472

**Hydrolysis of the C(=O)-O bond with O**

substituent	molecule	product	reaction enthalpy (kJ/mol)
formyl	CSc1cccc(C(=O)OCC=O)c1	CSc1cccc(C(=O)O)c1 + O=CCO	2
ethyl	CCCOC(=O)c1cccc(SC)c1	CCCO + CSc1cccc(C(=O)O)c1	21
bromo	CSc1cccc(C(=O)OCBr)c1	CSc1cccc(C(=O)O)c1 + OCBr	1
acetyl	CSc1cccc(C(=O)OCC(C)=O)c1	CC(=O)CO + CSc1cccc(C(=O)O)c1	3
tert-butyl	CSc1cccc(C(=O)OCC(C)(C)C)c1	CC(C)(C)CO + CSc1cccc(C(=O)O)c1	22